Enthalpies of homolysis, computed (isolated molecules, 298.15 K, from a machine-learned potential, ±3 kJ/mol):

**CC(=O)Oc1cccc(C(=O)NCC2CC2)c1**

| bond | radicals formed | enthalpy of homolysis (kJ/mol) |
| --- | --- | --- |
| C-H | CC(=O)Oc1[c]ccc(C(=O)NCC2CC2)c1 + [H] (hydrogen atom) | 481 |
| C-H | CC(=O)Oc1c[c]cc(C(=O)NCC2CC2)c1 + [H] (hydrogen atom) | 473 |
| C-H | CC(=O)Oc1cc[c]c(C(=O)NCC2CC2)c1 + [H] (hydrogen atom) | 468 |
| C-H | CC(=O)Oc1[c]c(C(=O)NCC2CC2)ccc1 + [H] (hydrogen atom) | 464 |
| C-H | CC(=O)Oc1cccc(C(=O)NCC2[CH]C2)c1 + [H] (hydrogen atom) | 456 |
| C-H | CC(=O)Oc1cccc(C(=O)NC[C]2CC2)c1 + [H] (hydrogen atom) | 446 |
| N-H | CC(=O)Oc1cccc(C(=O)[N]CC2CC2)c1 + [H] (hydrogen atom) | 446 |
| C-C | CC(=O)Oc1c[c]ccc1 + O=[C]NCC1CC1 | 425 |
| C-O | CC([O])=O + O=C(NCC1CC1)c1c[c]ccc1 | 421 |
| C-H | [CH2]C(=O)Oc1cccc(C(=O)NCC2CC2)c1 + [H] (hydrogen atom) | 412 |
| C-N | CC(=O)Oc1cccc([C]=O)c1 + [NH]CC1CC1 | 407 |
| C-C | [CH3] (methyl radical) + O=[C]Oc1cccc(C(=O)NCC2CC2)c1 | 393 |
| C-N | CC(=O)Oc1cccc(C([NH])=O)c1 + [CH2]C1CC1 | 388 |
| C-H | CC(=O)Oc1cccc(C(=O)N[CH]C2CC2)c1 + [H] (hydrogen atom) | 387 |
| C-C | [CH2]NC(=O)c1cccc(OC(C)=O)c1 + [CH]1CC1 | 386 |
| C-O | C[C]=O (acetyl radical) + [O]c1cccc(C(=O)NCC2CC2)c1 | 321 |

**CC(=O)Oc1cccc(C(=O)NCCN)c1**

| bond | radicals formed | enthalpy of homolysis (kJ/mol) |
| --- | --- | --- |
| C-H | CC(=O)Oc1[c]ccc(C(=O)NCCN)c1 + [H] (hydrogen atom) | 480 |
| C-H | CC(=O)Oc1c[c]cc(C(=O)NCCN)c1 + [H] (hydrogen atom) | 472 |
| C-H | CC(=O)Oc1cc[c]c(C(=O)NCCN)c1 + [H] (hydrogen atom) | 468 |
| C-H | CC(=O)Oc1[c]c(C(=O)NCCN)ccc1 + [H] (hydrogen atom) | 467 |
| N-H | CC(=O)Oc1cccc(C(=O)[N]CCN)c1 + [H] (hydrogen atom) | 447 |
| C-C | CC(=O)Oc1c[c]ccc1 + NCCN[C]=O | 425 |
| C-O | CC([O])=O + NCCNC(=O)c1c[c]ccc1 | 419 |
| N-H | CC(=O)Oc1cccc(C(=O)NCC[NH])c1 + [H] (hydrogen atom) | 418 |
| C-H | [CH2]C(=O)Oc1cccc(C(=O)NCCN)c1 + [H] (hydrogen atom) | 412 |
| C-N | CC(=O)Oc1cccc([C]=O)c1 + [NH]CCN | 408 |
| C-N | CC(=O)Oc1cccc(C([NH])=O)c1 + [CH2]CN | 407 |
| C-C | [CH3] (methyl radical) + NCCNC(=O)c1cccc(O[C]=O)c1 | 390 |
| C-H | CC(=O)Oc1cccc(C(=O)NC[CH]N)c1 + [H] (hydrogen atom) | 386 |
| C-H | CC(=O)Oc1cccc(C(=O)N[CH]CN)c1 + [H] (hydrogen atom) | 384 |
| C-N | [CH2]CNC(=O)c1cccc(OC(C)=O)c1 + [NH2] (amino radical) | 368 |
| C-C | [CH2]NC(=O)c1cccc(OC(C)=O)c1 + [CH2]N | 324 |
| C-O | C[C]=O (acetyl radical) + NCCNC(=O)c1cccc([O])c1 | 319 |

**CC(=O)Oc1cccc(C(=O)NCF)c1**

| bond | radicals formed | enthalpy of homolysis (kJ/mol) |
| --- | --- | --- |
| C-H | CC(=O)Oc1[c]ccc(C(=O)NCF)c1 + [H] (hydrogen atom) | 479 |
| C-H | CC(=O)Oc1c[c]cc(C(=O)NCF)c1 + [H] (hydrogen atom) | 474 |
| C-H | CC(=O)Oc1cc[c]c(C(=O)NCF)c1 + [H] (hydrogen atom) | 469 |
| C-H | CC(=O)Oc1[c]c(C(=O)NCF)ccc1 + [H] (hydrogen atom) | 462 |
| N-H | CC(=O)Oc1cccc(C(=O)[N]CF)c1 + [H] (hydrogen atom) | 454 |
| C-F | [CH2]NC(=O)c1cccc(OC(C)=O)c1 + [F] (fluorine atom) | 454 |
| C-C | CC(=O)Oc1c[c]ccc1 + O=[C]NCF | 428 |
| C-O | CC([O])=O + O=C(NCF)c1c[c]ccc1 | 421 |
| C-N | CC(=O)Oc1cccc(C([NH])=O)c1 + [CH2]F | 418 |
| C-H | [CH2]C(=O)Oc1cccc(C(=O)NCF)c1 + [H] (hydrogen atom) | 415 |
| C-H | CC(=O)Oc1cccc(C(=O)N[CH]F)c1 + [H] (hydrogen atom) | 415 |
| C-C | [CH3] (methyl radical) + O=[C]Oc1cccc(C(=O)NCF)c1 | 401 |
| C-N | CC(=O)Oc1cccc([C]=O)c1 + [NH]CF | 400 |
| C-O | C[C]=O (acetyl radical) + [O]c1cccc(C(=O)NCF)c1 | 324 |

**CC(=O)Oc1cccc(C(=O)NCN(C)C)c1**

| bond | radicals formed | enthalpy of homolysis (kJ/mol) |
| --- | --- | --- |
| C-H | CC(=O)Oc1[c]ccc(C(=O)NCN(C)C)c1 + [H] (hydrogen atom) | 481 |
| C-H | CC(=O)Oc1c[c]cc(C(=O)NCN(C)C)c1 + [H] (hydrogen atom) | 473 |
| C-H | CC(=O)Oc1cc[c]c(C(=O)NCN(C)C)c1 + [H] (hydrogen atom) | 468 |
| C-H | CC(=O)Oc1[c]c(C(=O)NCN(C)C)ccc1 + [H] (hydrogen atom) | 463 |
| N-H | CC(=O)Oc1cccc(C(=O)[N]CN(C)C)c1 + [H] (hydrogen atom) | 446 |
| C-C | CC(=O)Oc1c[c]ccc1 + CN(C)CN[C]=O | 424 |
| C-O | CC([O])=O + CN(C)CNC(=O)c1c[c]ccc1 | 421 |
| C-H | [CH2]C(=O)Oc1cccc(C(=O)NCN(C)C)c1 + [H] (hydrogen atom) | 412 |
| C-N | CC(=O)Oc1cccc([C]=O)c1 + CN(C)C[NH] | 409 |
| C-H | [CH2]N(C)CNC(=O)c1cccc(OC(C)=O)c1 + [H] (hydrogen atom) | 397 |
| C-C | [CH3] (methyl radical) + CN(C)CNC(=O)c1cccc(O[C]=O)c1 | 394 |
| C-H | CC(=O)Oc1cccc(C(=O)N[CH]N(C)C)c1 + [H] (hydrogen atom) | 390 |
| C-N | CC(=O)Oc1cccc(C([NH])=O)c1 + [CH2]N(C)C | 375 |
| C-N | C[N]CNC(=O)c1cccc(OC(C)=O)c1 + [CH3] (methyl radical) | 335 |
| C-O | C[C]=O (acetyl radical) + CN(C)CNC(=O)c1cccc([O])c1 | 322 |
| C-N | [CH2]NC(=O)c1cccc(OC(C)=O)c1 + C[N]C | 316 |

**CC(=O)Oc1cccc(C(=O)NCN)c1**

| bond | radicals formed | enthalpy of homolysis (kJ/mol) |
| --- | --- | --- |
| C-H | CC(=O)Oc1[c]ccc(C(=O)NCN)c1 + [H] (hydrogen atom) | 481 |
| C-H | CC(=O)Oc1c[c]cc(C(=O)NCN)c1 + [H] (hydrogen atom) | 473 |
| C-H | CC(=O)Oc1cc[c]c(C(=O)NCN)c1 + [H] (hydrogen atom) | 469 |
| C-H | CC(=O)Oc1[c]c(C(=O)NCN)ccc1 + [H] (hydrogen atom) | 464 |
| N-H | CC(=O)Oc1cccc(C(=O)[N]CN)c1 + [H] (hydrogen atom) | 449 |
| N-H | CC(=O)Oc1cccc(C(=O)NC[NH])c1 + [H] (hydrogen atom) | 428 |
| C-C | CC(=O)Oc1c[c]ccc1 + NCN[C]=O | 426 |
| C-O | CC([O])=O + NCNC(=O)c1c[c]ccc1 | 421 |
| C-H | [CH2]C(=O)Oc1cccc(C(=O)NCN)c1 + [H] (hydrogen atom) | 412 |
| C-N | CC(=O)Oc1cccc([C]=O)c1 + [NH]CN | 408 |
| C-C | [CH3] (methyl radical) + NCNC(=O)c1cccc(O[C]=O)c1 | 394 |
| C-H | CC(=O)Oc1cccc(C(=O)N[CH]N)c1 + [H] (hydrogen atom) | 390 |
| C-N | CC(=O)Oc1cccc(C([NH])=O)c1 + [CH2]N | 384 |
| C-N | [CH2]NC(=O)c1cccc(OC(C)=O)c1 + [NH2] (amino radical) | 346 |
| C-O | C[C]=O (acetyl radical) + NCNC(=O)c1cccc([O])c1 | 323 |

**CC(=O)Oc1cccc(C(=O)NCO)c1**

| bond | radicals formed | enthalpy of homolysis (kJ/mol) |
| --- | --- | --- |
| C-H | CC(=O)Oc1[c]ccc(C(=O)NCO)c1 + [H] (hydrogen atom) | 478 |
| C-H | CC(=O)Oc1c[c]cc(C(=O)NCO)c1 + [H] (hydrogen atom) | 474 |
| C-H | CC(=O)Oc1cc[c]c(C(=O)NCO)c1 + [H] (hydrogen atom) | 470 |
| C-H | CC(=O)Oc1[c]c(C(=O)NCO)ccc1 + [H] (hydrogen atom) | 465 |
| O-H | CC(=O)Oc1cccc(C(=O)NC[O])c1 + [H] (hydrogen atom) | 452 |
| N-H | CC(=O)Oc1cccc(C(=O)[N]CO)c1 + [H] (hydrogen atom) | 452 |
| C-C | CC(=O)Oc1c[c]ccc1 + O=[C]NCO | 432 |
| C-O | CC([O])=O + O=C(NCO)c1c[c]ccc1 | 421 |
| C-H | [CH2]C(=O)Oc1cccc(C(=O)NCO)c1 + [H] (hydrogen atom) | 412 |
| C-N | CC(=O)Oc1cccc([C]=O)c1 + [NH]CO | 412 |
| C-N | CC(=O)Oc1cccc(C([NH])=O)c1 + [CH2]O | 408 |
| C-H | CC(=O)Oc1cccc(C(=O)N[CH]O)c1 + [H] (hydrogen atom) | 403 |
| C-C | [CH3] (methyl radical) + O=[C]Oc1cccc(C(=O)NCO)c1 | 400 |
| C-O | [CH2]NC(=O)c1cccc(OC(C)=O)c1 + [OH] (hydroxyl radical) | 388 |
| C-O | C[C]=O (acetyl radical) + [O]c1cccc(C(=O)NCO)c1 | 324 |